**Isomers (calculated, gas phase, 298.15 K)**

C13H19N3O6S2 (±1.4 kJ/mol)

isomer	relative enthalpy (kJ/mol)
CO[C@H]1COC[C@H](C(=O)O[C@@H]2OCCCS2)[C@@H](Sc2nnon2)C1	17
CO[C@H]1COC[C@H](C(=O)O[C@H]2OCCCS2)[C@@H](Sc2nnon2)C1	14
CO[C@H]1COC[C@H](C(=O)O[C@@H]2OCCCS2)[C@H](Sc2nnon2)C1	12
CO[C@H]1COC[C@H](C(=O)O[C@H]2OCCCS2)[C@H](Sc2nnon2)C1	0

C9H10N2O3S (±1 kJ/mol)

isomer	relative enthalpy (kJ/mol)
CS(=O)(=O)/C=N/C(=O)Cc1ccncc1	3
CS(=O)(=O)/C=N\C(=O)Cc1ccncc1	0

C11H12BrFO2 (±3 kJ/mol)

isomer	relative enthalpy (kJ/mol)
C[C@H](Cc1ccc(F)cc1)OC(=O)CBr	10
C[C@H](CBr)OC(=O)Cc1ccc(F)cc1	0

C7H12N4O2 (±1 kJ/mol)

isomer	relative enthalpy (kJ/mol)
C[C@H](c1nnno1)[C@]1(N(C)C)CO1	7
C[C@H](c1nnno1)[C@@]1(N(C)C)CO1	0